Conformers, computed (isolated molecules, atoms numbered as in the SMILES, hydrogens last, ±0.1 kcal/mol)

CO[C@@](O)(CS)S(C)(=O)=O

conformer  shape                                                                                                                      energy above the lowest (kcal/mol)
1          C1-O2-C3-O4 -65°; O2-C3-O4-H14 -75°; O2-C3-C5-S6 51°; C3-C5-S6-H17 84°; O2-C3-S7-C8 -27°; hydrogen bond O4-H···O10 2.06 Å  0.00
2          C1-O2-C3-O4 38°; O2-C3-O4-H14 -89°; O2-C3-C5-S6 52°; C3-C5-S6-H17 -64°; O2-C3-S7-C8 -28°; hydrogen bond O4-H···O10 2.03 Å  0.09
3          C1-O2-C3-O4 53°; O2-C3-O4-H14 81°; O2-C3-C5-S6 -72°; C3-C5-S6-H17 64°; O2-C3-S7-C8 94°                                     1.22
4          C1-O2-C3-O4 44°; O2-C3-O4-H14 79°; O2-C3-C5-S6 -73°; C3-C5-S6-H17 65°; O2-C3-S7-C8 167°                                    1.55
5          C1-O2-C3-O4 38°; O2-C3-O4-H14 148°; O2-C3-C5-S6 -160°; C3-C5-S6-H17 -67°; O2-C3-S7-C8 -45°                                 2.01

O=C(/C=C(\O)Cc1ccccc1)C[N+](=O)[O-]

conformer  shape                                                                                                                    energy above the lowest (kcal/mol)
1          O1-C2-C3-C4 0°; C3-C4-O5-H18 0°; C3-C4-C6-C7 -2°; C4-C6-C7-C8 88°; O1-C2-C13-N14 176°; hydrogen bond O5-H···O1 1.66 Å    0.00
2          O1-C2-C3-C4 0°; C3-C4-O5-H18 0°; C3-C4-C6-C7 -1°; C4-C6-C7-C8 89°; O1-C2-C13-N14 0°; hydrogen bond O5-H···O1 1.69 Å      0.66
3          O1-C2-C3-C4 1°; C3-C4-O5-H18 1°; C3-C4-C6-C7 -108°; C4-C6-C7-C8 83°; O1-C2-C13-N14 177°; hydrogen bond O5-H···O1 1.66 Å  0.74

C=C(C)[C@@H]1C[N@]1C1CC1

conformer  shape                                energy above the lowest (kcal/mol)
1          C1-C2-C4-C5 -30°; C5-N6-C7-C8 179°   0.00
2          C1-C2-C4-C5 173°; C5-N6-C7-C8 -176°  2.08
3          C1-C2-C4-C5 118°; C5-N6-C7-C8 178°   2.21
4          C1-C2-C4-C5 -174°; C5-N6-C7-C8 42°   3.49